Calculated positions (Å), displacements from the relaxed shape (Å), forces (eV/Å, ±0.009) and work on the way back, half of force times distance (eV), distorted molecules. Atoms in the order of the SMILES, hydrogens last

# O[C@H](/C=C\OC(F)(F)F)c1cccs1

21
positions, displacements, forces, work
O 2.37 1.17 0.06 -0.02 -0.15 -0.02 -0.85 4.55 -0.64 0.33
C 1.02 0.62 0.13 -0.10 -0.06 -0.05 0.50 1.21 2.55 0.13
C 1.28 -0.90 0.09 -0.11 -0.11 0.04 9.12 14.60 -12.66 1.56
C 0.74 -1.70 0.70 -0.04 0.03 -0.06 -5.32 -11.66 7.25 0.29
O -0.13 -1.38 1.60 0.06 -0.01 -0.09 -5.87 -0.24 5.98 0.44
C -0.74 -2.30 2.47 -0.16 0.05 -0.05 6.23 -4.54 -2.99 0.54
F -1.48 -1.81 3.29 0.01 0.04 -0.05 -2.73 2.14 2.09 0.02
F -1.30 -3.42 1.84 -0.18 -0.04 -0.03 1.36 2.67 1.20 0.19
F 0.43 -2.98 3.45 0.00 -0.14 0.21 -2.78 1.68 -2.93 0.43
C 0.01 1.29 -0.95 -0.15 0.13 -0.07 24.70 -6.30 0.11 2.27
C -1.07 1.40 -0.65 0.09 -0.06 0.07 -22.70 4.57 3.59 1.03
C -1.71 1.92 -1.97 0.08 0.11 -0.02 -7.59 -0.14 5.35 0.36
C -0.93 1.70 -2.94 0.00 -0.07 0.06 2.37 1.17 -6.65 0.24
S 0.68 1.30 -2.51 0.03 -0.01 0.01 -0.23 0.18 -0.31 0.01
H 2.28 2.31 0.06 0.05 0.04 0.00 0.21 -5.01 0.02 0.09
H 0.71 0.88 1.25 0.05 0.00 0.10 -0.21 -0.39 -2.43 0.13
H 2.04 -1.06 -0.74 -0.08 0.03 -0.05 -1.08 -0.39 1.51 0.00
H 1.01 -2.68 0.70 0.05 0.10 0.05 0.67 -3.25 -0.28 0.15
H -1.59 1.28 0.34 0.07 -0.14 0.11 0.83 0.26 -1.59 0.08
H -2.90 2.21 -2.04 -0.07 0.12 0.00 3.43 -0.61 0.03 0.16
H -1.10 2.03 -3.98 0.03 0.02 0.05 -0.06 -0.51 0.80 -0.01

Sum of the work: 8.42 eV. Energy above the relaxed shape: 8.35 eV

# CN(C)/C=C\[C@H](O)CC#N

22
positions, displacements, forces, work
C 0.67 0.71 1.96 0.01 0.02 0.03 1.28 0.67 -1.81 0.01
N -0.39 0.64 0.97 0.07 0.00 -0.02 -3.23 1.06 -0.58 0.11
C -1.62 1.37 1.50 -0.03 -0.04 0.01 3.20 0.95 -1.21 0.07
C -0.10 1.21 -0.38 -0.05 0.05 -0.10 0.28 -1.78 3.94 0.25
C -0.09 0.42 -1.43 -0.07 -0.02 -0.03 1.14 0.50 -0.99 0.03
C -0.46 -1.03 -1.51 -0.07 -0.02 0.05 4.16 1.54 -3.00 0.24
O -0.99 -1.52 -0.44 0.08 0.04 0.02 -2.83 -3.18 1.53 0.16
C 0.87 -1.89 -1.87 0.01 -0.03 0.00 -0.02 3.27 0.36 0.05
C 1.87 -1.75 -0.79 0.04 0.03 0.00 -4.34 -0.81 -4.86 0.10
N 2.62 -1.73 0.04 0.03 -0.04 -0.04 3.81 0.35 4.28 0.04
H 1.48 0.09 1.49 0.00 0.00 -0.07 -0.32 0.30 1.11 0.04
H 0.29 0.33 2.92 -0.03 0.05 0.03 0.44 0.24 -0.41 0.01
H 1.08 1.78 2.00 0.08 0.06 -0.10 -0.47 -1.08 0.50 0.08
H -1.33 2.42 1.68 0.01 -0.05 0.06 -0.09 -0.04 -0.06 0.00
H -1.86 0.97 2.42 0.04 -0.04 -0.03 -0.80 -1.07 1.85 0.02
H -2.40 1.37 0.81 0.02 0.04 0.02 -1.01 -0.34 -0.85 0.03
H 0.28 2.19 -0.30 0.02 -0.02 0.00 0.34 1.30 -0.52 0.01
H 0.42 0.94 -2.24 0.09 0.01 0.07 -0.59 -0.57 -0.62 0.05
H -0.98 -1.08 -2.44 0.06 0.02 -0.01 -1.25 -0.64 -0.41 0.04
H -0.92 -0.90 0.27 0.00 0.05 -0.02 0.34 1.41 1.66 -0.02
H 0.53 -2.87 -1.99 -0.02 0.02 0.01 -0.16 -1.53 -0.16 0.01
H 1.25 -1.45 -2.80 -0.08 0.07 0.00 0.13 -0.56 0.25 0.02

Sum of the work: 1.35 eV. Energy above the relaxed shape: 1.34 eV

# C=CC(C=C)C[C@H](C=C)CC#N

27
positions, displacements, forces, work
C -1.24 1.00 -2.38 0.00 0.00 0.00 0.01 0.00 -0.01 0.00
C -0.05 1.03 -1.78 0.00 0.00 0.00 0.05 0.02 -0.01 0.00
C 0.16 1.33 -0.32 0.00 0.00 0.00 0.21 0.02 0.10 0.00
C 0.93 2.62 -0.19 0.00 0.00 0.00 1.80 1.10 0.65 0.00
C 2.17 2.85 0.36 0.04 0.08 0.00 -3.32 -5.84 -0.41 0.30
C 0.84 0.15 0.39 0.00 0.00 0.00 0.00 0.00 0.00 0.00
C 0.00 -1.13 0.37 0.00 0.00 0.00 0.02 -0.03 0.00 0.00
C -1.29 -0.95 1.11 0.00 0.00 0.00 0.00 0.01 0.03 0.00
C -2.49 -1.21 0.59 0.00 0.00 0.00 0.00 0.00 0.00 0.00
C 0.82 -2.27 0.99 0.00 0.00 0.00 -0.04 -0.02 0.00 0.00
C 0.14 -3.56 0.88 0.00 0.00 0.00 0.02 0.05 0.01 0.00
N -0.40 -4.58 0.76 0.00 0.00 0.00 -0.02 -0.03 0.00 0.00
H -2.15 1.19 -1.82 0.00 0.00 0.00 -0.02 0.01 0.01 0.00
H -1.33 0.79 -3.43 0.00 0.00 0.00 0.00 0.00 0.01 0.00
H 0.85 0.83 -2.35 0.00 0.00 0.00 -0.02 0.00 0.01 0.00
H -0.82 1.48 0.13 0.00 0.00 0.00 0.03 0.02 0.00 0.00
H 0.43 3.48 -0.62 0.00 0.00 0.00 -0.15 -0.03 -0.06 0.00
H 2.68 1.95 0.80 0.00 0.00 0.00 -0.22 1.24 -0.36 0.00
H 2.60 3.75 0.39 0.00 0.00 0.00 1.61 3.47 0.07 0.00
H 1.80 -0.05 -0.09 0.00 0.00 0.00 0.01 0.00 0.00 0.00
H 1.05 0.43 1.43 0.00 0.00 0.00 0.01 0.00 0.00 0.00
H -0.23 -1.39 -0.67 0.00 0.00 0.00 0.00 0.00 0.00 0.00
H -1.21 -0.60 2.13 0.00 0.00 0.00 0.00 -0.01 -0.02 0.00
H -2.60 -1.56 -0.42 0.00 0.00 0.00 0.00 0.00 -0.01 0.00
H -3.40 -1.08 1.18 0.00 0.00 0.00 -0.01 0.00 0.00 0.00
H 1.00 -2.07 2.05 0.00 0.00 0.00 0.00 0.00 0.00 0.00
H 1.79 -2.35 0.50 0.00 0.00 0.00 0.02 0.00 -0.01 0.00

Sum of the work: 0.30 eV. Energy above the relaxed shape: 0.28 eV

# FC(F)(F)/C=C\[C@H]1C[C@H]1C(F)(F)F

19
positions, displacements, forces, work
F -0.43 -1.72 3.58 -0.07 0.12 -0.05 2.09 -5.31 6.47 0.55
C -0.53 -1.11 2.56 0.00 -0.11 -0.04 -6.10 6.20 -2.63 0.29
F -0.96 0.21 3.14 -0.14 0.01 0.02 0.67 -0.92 -1.81 0.07
F -1.65 -1.55 1.95 -0.01 -0.15 0.00 0.04 0.18 -0.63 0.01
C 0.57 -0.98 1.70 -0.11 0.00 -0.03 0.49 -2.57 4.10 0.09
C 0.70 -0.36 0.65 -0.07 -0.07 0.06 3.32 4.95 -9.65 0.58
C -0.32 0.51 -0.09 -0.03 -0.05 -0.12 1.32 0.20 7.33 0.46
C 0.03 1.84 -0.81 -0.06 0.06 -0.02 5.78 -4.39 -0.81 0.30
C -0.49 0.53 -1.44 0.07 -0.09 0.02 -5.42 3.37 -5.66 0.40
C 0.27 -0.27 -2.43 0.06 -0.06 0.01 -4.27 -0.27 -0.67 0.12
F -0.02 0.06 -3.69 0.02 -0.13 0.00 0.48 0.94 -0.32 0.06
F -0.20 -1.53 -2.38 -0.06 -0.03 -0.01 0.38 -0.91 0.65 0.00
F 1.50 -0.24 -2.22 -0.03 -0.09 0.05 4.12 -0.22 0.07 0.05
H 1.34 -1.49 2.12 -0.17 0.09 0.03 2.36 -1.27 0.71 0.25
H 1.78 -0.36 0.02 0.08 -0.01 -0.02 -2.79 -0.32 2.18 0.13
H -1.09 0.68 0.66 0.09 0.02 0.04 -0.68 -0.25 -0.99 0.05
H -0.39 2.74 -0.59 0.10 0.06 0.07 -2.11 1.98 0.29 0.04
H 1.21 1.98 -0.95 0.06 0.05 0.02 -2.64 -0.41 0.24 0.09
H -1.63 0.72 -1.86 -0.04 0.02 -0.11 2.98 -0.98 1.16 0.13

Sum of the work: 3.67 eV. Energy above the relaxed shape: 3.65 eV

# C=C(C)NC(=S)Nc1ccc(Cl)cc1

25
positions, displacements, forces, work
C 2.73 -0.54 -0.20 -0.10 0.00 -0.18 0.10 -2.51 2.86 0.26
C 2.25 -1.16 0.94 -0.11 0.07 -0.09 1.44 -1.65 0.72 0.17
C 3.01 -2.68 1.56 0.01 -0.19 0.05 -4.61 3.38 1.30 0.31
N 1.22 -0.78 1.85 -0.04 0.08 0.04 -0.46 -0.45 -1.15 0.03
C -0.05 -0.07 1.55 -0.15 0.11 0.06 4.49 -0.74 -0.76 0.40
S -0.95 0.58 2.63 0.02 0.39 -0.07 -2.57 0.64 4.16 0.05
N -0.15 0.30 0.27 -0.10 0.23 0.10 9.43 -7.60 -1.39 1.41
C -0.96 0.80 -0.52 0.18 0.11 -0.03 -9.33 3.19 -7.19 0.56
C -1.33 0.33 -1.89 0.16 0.13 -0.15 -1.43 1.51 4.33 0.34
C -2.63 0.80 -2.43 -0.13 0.01 0.05 6.75 -6.62 -4.37 0.58
C -3.14 1.90 -2.11 0.03 0.02 -0.17 -4.53 7.41 6.27 0.53
Cl -4.51 2.61 -2.91 -0.06 -0.02 -0.06 -0.06 -0.03 -0.51 -0.02
C -2.95 2.48 -0.60 -0.12 0.09 0.10 4.11 -6.70 -6.03 0.85
C -1.86 1.77 -0.06 -0.06 -0.03 -0.09 -1.24 4.38 4.62 0.24
H 2.23 0.34 -0.49 -0.21 -0.08 -0.17 0.27 0.94 -0.72 0.00
H 3.72 -0.93 -0.56 0.04 0.00 0.00 -1.38 0.66 -0.17 0.03
H 2.09 -3.41 1.45 -0.22 -0.08 0.00 2.40 1.00 0.00 0.30
H 3.81 -2.66 0.91 -0.08 0.06 -0.03 1.54 -1.14 -0.97 0.08
H 3.29 -2.51 2.68 0.00 -0.12 0.12 -0.40 -0.33 -2.07 0.10
H 1.39 -1.28 2.75 0.14 -0.11 -0.01 -1.32 1.12 -1.06 0.15
H 0.46 -0.37 -0.49 -0.14 0.03 -0.05 -1.21 1.63 3.31 -0.03
H -0.99 -0.63 -2.17 -0.02 0.04 -0.03 0.67 -0.82 -0.73 0.01
H -2.68 0.28 -3.46 0.10 -0.13 -0.01 -1.05 1.12 1.58 0.13
H -3.17 3.40 -0.25 0.18 0.16 0.05 -1.51 2.79 1.02 -0.11
H -1.67 2.18 1.08 -0.14 -0.01 0.08 -0.11 -1.17 -3.07 0.11

Sum of the work: 6.50 eV. Energy above the relaxed shape: 7.13 eV